## Calculated bond dissociation enthalpy by substituent (isolated molecules, 298.15 K, ±2 kJ/mol)

substituent,molecule,product,bond dissociation enthalpy (kJ/mol)
methoxycarbonyl,COC(=O)CCCC1CC1,[CH2]CC(=O)OC + [CH2]C1CC1,363
cyanomethyl,N#CCCCCC1CC1,[CH2]CCC#N + [CH2]C1CC1,363
chloro,ClCCCC1CC1,[CH2]CCl + [CH2]C1CC1,363
methoxy,COCCCC1CC1,[CH2]COC + [CH2]C1CC1,366
bromo,BrCCCC1CC1,[CH2]CBr + [CH2]C1CC1,356
hydroxymethyl,OCCCCC1CC1,[CH2]CCO + [CH2]C1CC1,360
tert-butyl,CC(C)(C)CCCC1CC1,[CH2]CC(C)(C)C + [CH2]C1CC1,358
methylsulfinyl,CS(=O)CCCC1CC1,[CH2]CS(C)=O + [CH2]C1CC1,357
phenyl,c1ccc(CCCC2CC2)cc1,[CH2]Cc1ccccc1 + [CH2]C1CC1,364
formyl,O=CCCCC1CC1,[CH2]CC=O + [CH2]C1CC1,362
carboxymethyl,O=C(O)CCCCC1CC1,[CH2]CCC(=O)O + [CH2]C1CC1,362
vinyl,C=CCCCC1CC1,[CH2]CC=C + [CH2]C1CC1,362

substituent,molecule,product,bond dissociation enthalpy (kJ/mol)
methyl,CCC(=O)CB(O)O,CC[C]=O + [CH2]B(O)O,355
hydroxy,O=C(CO)CB(O)O,O=[C]CO + [CH2]B(O)O,366
chloromethyl,O=C(CCCl)CB(O)O,O=[C]CCCl + [CH2]B(O)O,354
H,CC(=O)CB(O)O,C[C]=O + [CH2]B(O)O,353
chloro,O=C(CCl)CB(O)O,O=[C]CCl + [CH2]B(O)O,352
hydroxymethyl,O=C(CCO)CB(O)O,O=[C]CCO + [CH2]B(O)O,349

substituent,molecule,product,bond dissociation enthalpy (kJ/mol)
nitro,O=[N+]([O-])Nc1ccc([N+](=O)[O-])cc1,O=[N+]([O-])Nc1c[c]c([N+](=O)[O-])cc1 + [H],485
fluoro,O=[N+]([O-])Nc1ccc(F)cc1,O=[N+]([O-])Nc1c[c]c(F)cc1 + [H],484
cyano,N#Cc1ccc(N[N+](=O)[O-])cc1,N#Cc1[c]cc(N[N+](=O)[O-])cc1 + [H],481
methylsulfonyl,CS(=O)(=O)c1ccc(N[N+](=O)[O-])cc1,CS(=O)(=O)c1[c]cc(N[N+](=O)[O-])cc1 + [H],480
H,O=[N+]([O-])Nc1ccccc1,O=[N+]([O-])Nc1c[c]ccc1 + [H],474
dimethylamino,CN(C)c1ccc(N[N+](=O)[O-])cc1,CN(C)c1[c]cc(N[N+](=O)[O-])cc1 + [H],467
acetyl,CC(=O)c1ccc(N[N+](=O)[O-])cc1,CC(=O)c1[c]cc(N[N+](=O)[O-])cc1 + [H],470
phenyl,O=[N+]([O-])Nc1ccc(-c2ccccc2)cc1,O=[N+]([O-])Nc1c[c]c(-c2ccccc2)cc1 + [H],473